Conformers of CS[C@H]1C[C@H]1OC[C@H]1CCS[C@@H]1S(C)(=O)=O, computed (gas phase, atoms numbered as in the SMILES, hydrogens last, ±0.4 kJ/mol)

conformer	shape	energy above the lowest (kJ/mol)
1	C1-S2-C3-C4 -138°; C4-C5-O6-C7 -66°; C5-O6-C7-C8 154°; O6-C7-C8-C9 -177°; S11-C12-S13-C14 57°	0.0
2	C1-S2-C3-C4 -143°; C4-C5-O6-C7 -71°; C5-O6-C7-C8 158°; O6-C7-C8-C9 177°; S11-C12-S13-C14 165°	7.3
3	C1-S2-C3-C4 71°; C4-C5-O6-C7 155°; C5-O6-C7-C8 -176°; O6-C7-C8-C9 65°; S11-C12-S13-C14 53°	7.4
4	C1-S2-C3-C4 73°; C4-C5-O6-C7 -69°; C5-O6-C7-C8 156°; O6-C7-C8-C9 -180°; S11-C12-S13-C14 166°	9.2
5	C1-S2-C3-C4 -2°; C4-C5-O6-C7 153°; C5-O6-C7-C8 -155°; O6-C7-C8-C9 -173°; S11-C12-S13-C14 55°	10.0